Computed positions (Å), a relaxed molecule. Atoms in no particular order

atom,x (Å),y (Å),z (Å)
O1,-0.097,2.038,1.440
H2,-1.217,-0.175,-1.868
C3,3.044,-2.069,-3.104
O4,0.197,-0.614,-0.453
H5,1.754,-2.538,0.005
C6,-0.852,0.218,-0.918
C7,-1.001,1.451,2.012
C8,1.119,-1.042,-1.377
H9,-2.827,0.283,1.992
H10,-0.191,1.896,-0.311
C11,2.254,-0.995,-3.489
H12,-3.289,2.160,3.390
C13,-1.997,0.578,1.362
C14,-2.434,2.060,4.049
O15,-0.457,1.518,-1.167
C16,-1.139,1.654,3.487
O17,-1.949,0.734,4.214
H18,-2.441,2.668,4.943
C19,-1.940,0.067,0.123
H20,0.716,0.397,-2.925
H21,-0.228,1.973,3.977
H22,-2.752,-0.585,-0.170
H23,3.790,-2.467,-3.776
C24,1.910,-2.117,-0.977
C25,2.869,-2.625,-1.839
H26,3.478,-3.460,-1.523
C27,1.291,-0.467,-2.632
H28,2.391,-0.546,-4.463

SMILES: O=C(/C=C\[C@@H](O)Oc1ccccc1)[C@H]1CO1